**Isomers, computed (gas phase, 298.15 K, from a machine-learned potential, ±1.1 kJ/mol)**

**C13H23N5O3S2**

isomer: enthalpy above the lowest of these (kJ/mol)
NS(=O)(=O)C[C@](O)(C/N=C\C1CCCCCCC1)c1nnsn1: 9
NS(=O)(=O)C[C@](O)(C/N=C/C1CCCCCCC1)c1nnsn1: 0

**C12H18N2OS2**

O[C@H]1Cc2c[nH]cc2S[C@H]1S[C@@H]1CCCNC1: 4
O[C@H]1Cc2c[nH]cc2S[C@H]1S[C@H]1CCCNC1: 3
O[C@H]1Cc2c[nH]cc2S[C@@H]1S[C@@H]1CCCNC1: 1
O[C@H]1Cc2c[nH]cc2S[C@@H]1S[C@H]1CCCNC1: 0

**C4H10N2O**

CC/C(CN)=N/O: 3
CC/C(CN)=N\O: 0